Bonds broken and formed, computed (isolated molecules, 298.15 K, bond dissociation enthalpies in kJ/mol, ±2 kJ/mol)

CCc1cccc(C(=O)OCc2ccccc2)c1 + hydrogen peroxide (OO) -> phenol (Oc1ccccc1) + CCc1cccc(C(=O)OCO)c1; broken C-C in CCc1cccc(C(=O)OCc2ccccc2)c1 424.8, O-O in hydrogen peroxide (OO) 209.5; formed C-O in phenol (Oc1ccccc1) 465.9, C-O in CCc1cccc(C(=O)OCO)c1 420.4; ΔH 634.3 - 886.3 = -252.0 kJ/mol

CCC(C)CC(C)C + methane (C) -> CC(C)CC(C)C(C)C + hydrogen ([H][H]); broken C-H in CCC(C)CC(C)C 412.6, C-H in methane (C) 438.0; formed C-C in CC(C)CC(C)C(C)C 364.7, H-H in hydrogen ([H][H]) 435.4; ΔH 850.6 - 800.1 = 50.5 kJ/mol